**Computed proton affinities (isolated molecules, 298.15 K, ±0.5 kcal/mol)**

**O=COCc1ccco1**

ion formed: atom | proton affinity (kcal/mol)
[OH+]=COCc1ccco1: O | 196.0

**NCCB(O)O**

[NH3+]CCB(O)O: N | 223.5

**O=CCNC(=O)OCF**

O=CCNC(=[OH+])OCF: O | 202.9

**FC1CN(S)CCO1**

FC1C[NH+](S)CCO1: N | 208.6
FC1CN([SH2+])CCO1: S | 189.1
FC1CN(S)CC[OH+]1: O | 180.8

**C1SCC(C2CO2)S1**

C1SC(C2CO2)C[SH+]1: S | 201.0
C1SCC(C2C[OH+]2)S1: O | 199.4
C1SCC(C2CO2)[SH+]1: S | 197.4

**NC(=O)C1(N)CC1F**

NC(=[OH+])C1(N)CC1F: O | 213.9
NC(=O)C1([NH3+])CC1F: N | 212.8

**COC(C)CCCN**

COC(C)CCC[NH3+]: N | 234.5

**CCc1nnnn1C**

CCc1[nH+]nnn1C: N | 216.6
CCc1n[nH+]nn1C: N | 214.6
CCc1nn[nH+]n1C: N | 199.2

**C=C(C)CSC(C)=O**

C=C(C)CSC(C)=[OH+]: O | 200.8
C=C(C)C[SH+]C(C)=O: S | 190.1

**N#CC[SiH2]C1CO1**

[NH+]#CC[SiH2]C1CO1: N | 197.2
N#CC[SiH2]C1C[OH+]1: O | 194.3

**C1CCC2CSCC2C1**

C1CCC2C[SH+]CC2C1: S | 206.6

**FC1COOC1**

FC1CO[OH+]C1: O | 175.4